Computed positions (Å) and forces (meV/Å, ±9), distorted molecules. Atoms in the order of the SMILES, hydrogens last

## O=C(O)[C@H](NO)C(F)(F)F

Energy above the relaxed shape: 3433 meV

O1: at (1.268, -0.133, 1.546); force (18017, -6656, 6278)
C2: at (0.323, 0.130, 1.171); force (-17767, 9166, -5563)
O3: at (-0.526, 0.986, 1.897); force (1822, -721, 2897)
C4: at (-0.306, 0.129, -0.155); force (-3299, -4994, -4762)
N5: at (0.023, -1.307, -0.741); force (4036, 3179, 189)
O6: at (-0.574, -2.252, 0.082); force (2293, 1397, 3498)
C7: at (0.145, 1.137, -1.267); force (2151, -2360, 4070)
F8: at (-0.060, 2.250, -0.607); force (577, 2196, -928)
F9: at (-0.451, 1.139, -2.409); force (143, -180, -326)
F10: at (1.550, 0.878, -1.396); force (-2359, 1149, -575)
H11: at (0.066, 1.029, 2.743); force (-2029, 456, -1638)
H12: at (-1.510, 0.126, -0.152); force (2911, 314, 403)
H13: at (1.144, -1.332, -0.514); force (-3341, -392, -731)
H14: at (-1.095, -2.604, -0.543); force (-3153, -2554, -2813)

## N[C@H](C(=O)NCS)[N+](=O)[O-]

Energy above the relaxed shape: 5459 meV

N1: at (-0.053, -1.603, -1.332); force (1129, 13676, -8841)
C2: at (-0.822, -0.135, -1.263); force (2742, -3655, 4435)
C3: at (-0.138, 0.701, 0.100); force (-7300, -2189, -3129)
O4: at (-0.982, 1.322, 0.773); force (3000, -382, -770)
N5: at (1.102, 0.364, 0.225); force (-1275, 1361, -1140)
C6: at (1.674, 1.107, 1.168); force (9071, -7655, 3786)
S7: at (1.531, 0.252, 2.820); force (-2663, 414, 566)
N8: at (-2.276, -0.405, -0.910); force (3203, -3371, 1009)
O9: at (-3.051, 0.317, -1.476); force (-1370, -655, 996)
O10: at (-2.352, -1.512, -0.123); force (-1405, 4608, -2649)
H11: at (-0.088, -1.851, -2.218); force (-349, -2617, -3983)
H12: at (-0.150, -1.942, -0.581); force (-2214, -7239, 12307)
H13: at (-0.634, 0.477, -2.090); force (-388, 440, -1530)
H14: at (1.485, -0.365, -0.305); force (522, -1003, -854)
H15: at (2.855, 0.947, 1.199); force (-2320, 1232, -880)
H16: at (1.369, 1.968, 1.366); force (-2547, 7488, 626)
H17: at (0.096, 0.489, 2.895); force (2166, -454, 52)

## CC(=O)CC=C=C[Si](C)(C)C

Energy above the relaxed shape: 4435 meV

C1: at (-1.276, -3.561, 2.545); force (6348, -3047, -3681)
C2: at (0.147, -2.908, 1.871); force (-2356, 3163, 2109)
O3: at (0.958, -2.289, 2.569); force (-956, -1870, -1510)
C4: at (0.027, -2.725, 0.360); force (-2076, -1405, -2892)
C5: at (0.992, -1.766, -0.304); force (3665, -3348, 3439)
C6: at (0.797, -0.795, -1.082); force (-1643, 3557, -2310)
C7: at (0.491, 0.318, -1.749); force (641, -607, 955)
Si8: at (0.216, 1.979, -0.819); force (-2292, -1769, -1763)
C9: at (-1.496, 2.649, -1.637); force (3389, 1717, 3410)
C10: at (1.587, 3.120, -1.284); force (-4413, -2344, -4800)
C11: at (-0.032, 1.557, 1.027); force (2806, 9880, -3027)
H12: at (-1.053, -4.583, 1.949); force (-1902, 1839, 1505)
H13: at (-2.058, -2.956, 2.286); force (-1966, 1015, -832)
H14: at (-1.064, -3.690, 3.552); force (23, -193, 1784)
H15: at (-1.110, -2.430, -0.079); force (2726, -676, 1865)
H16: at (0.109, -3.803, -0.113); force (125, 1838, 791)
H17: at (2.135, -1.919, 0.010); force (-2438, 175, -611)
H18: at (0.520, 0.256, -2.833); force (-131, 135, -56)
H19: at (-1.582, 3.644, -1.110); force (-475, -869, -521)
H20: at (-2.291, 2.027, -1.429); force (-1709, -1207, 550)
H21: at (-1.414, 2.848, -2.643); force (311, 277, -2297)
H22: at (2.414, 2.802, -0.927); force (5882, -2250, 2008)
H23: at (1.345, 3.917, -0.798); force (-1228, 5477, 2604)
H24: at (1.602, 3.302, -2.377); force (84, -158, 740)
H25: at (0.821, 1.173, 1.308); force (4425, -2226, 1809)
H26: at (-0.755, 0.964, 1.117); force (-6211, -4295, 1258)
H27: at (-0.052, 2.675, 1.492); force (-630, -2810, -530)

## CC(C)C[C@](N)(C#N)[S@@](C)=O

Energy above the relaxed shape: 443 meV

C1: at (-2.581, -0.977, -1.379); force (3133, -1751, 2062)
C2: at (-1.560, -0.358, -0.358); force (-777, 1437, -1326)
C3: at (-1.861, -0.731, 1.074); force (-2116, -1718, -1029)
C4: at (-0.154, -0.709, -0.811); force (-39, 334, -1023)
C5: at (1.031, -0.150, -0.056); force (1196, -692, 1234)
N6: at (2.259, -0.386, -0.814); force (-1953, -242, -549)
C7: at (1.197, -0.754, 1.297); force (201, -192, 1190)
N8: at (1.363, -1.134, 2.396); force (-258, 552, -1773)
S9: at (0.709, 1.675, 0.173); force (30, 227, 1106)
C10: at (2.174, 2.118, 1.154); force (210, -1071, -66)
O11: at (0.955, 2.196, -1.176); force (120, 341, -942)
H12: at (-2.378, -0.687, -2.355); force (458, 619, -1754)
H13: at (-2.504, -2.075, -1.317); force (-87, 280, -109)
H14: at (-3.526, -0.713, -1.122); force (-2854, 834, 743)
H15: at (-1.715, 0.749, -0.480); force (307, -778, 225)
H16: at (-2.959, -0.545, 1.257); force (1136, -110, 27)
H17: at (-1.714, -1.838, 1.164); force (-1, 845, 302)
H18: at (-1.284, -0.209, 1.782); force (653, 522, 876)
H19: at (0.018, -0.363, -1.846); force (-309, -27, 281)
H20: at (-0.052, -1.779, -0.863); force (187, -583, 140)
H21: at (2.216, 0.251, -1.598); force (140, 124, -331)
H22: at (3.072, -0.193, -0.299); force (1084, 267, 864)
H23: at (2.145, 1.577, 2.123); force (-48, 538, -498)
H24: at (3.061, 1.789, 0.578); force (-408, 383, 295)
H25: at (2.154, 3.201, 1.262); force (-4, -141, 52)

## C=C[C@H](OC/C=C/[S@](C)=O)C(F)F

Energy above the relaxed shape: 6320 meV

C1: at (2.453, -1.917, -0.642); force (-7024, 9354, 10764)
C2: at (1.222, -2.079, 0.209); force (6280, 1147, -4631)
C3: at (0.753, -0.928, 0.995); force (-5362, -2554, 1990)
O4: at (1.539, 0.111, 1.230); force (1176, 4731, -485)
C5: at (0.816, 1.520, 1.236); force (6786, -3623, -11018)
C6: at (0.103, 1.709, -0.301); force (9396, -215, 1292)
C7: at (-1.141, 1.870, -0.471); force (-3611, 899, -20)
S8: at (-1.711, 2.367, -2.154); force (-1024, -2692, 2123)
C9: at (-2.531, 0.680, -2.327); force (-4375, 5341, 4478)
O10: at (-0.541, 2.274, -2.991); force (1449, 534, -1229)
C11: at (0.472, -1.500, 2.459); force (-5195, -379, -2438)
F12: at (-0.259, -0.597, 3.215); force (1287, -885, -644)
F13: at (-0.457, -2.672, 2.358); force (2124, 2215, 246)
H14: at (3.060, -0.972, -0.329); force (-1053, -1924, -1245)
H15: at (2.737, -2.615, -1.138); force (3636, -8052, -6061)
H16: at (0.685, -3.000, 0.105); force (-562, 1, 274)
H17: at (-0.334, -0.695, 0.554); force (2031, -17, 902)
H18: at (0.072, 1.442, 1.716); force (-9516, -821, 7823)
H19: at (1.529, 2.244, 1.380); force (1497, 1289, 606)
H20: at (1.077, 1.779, -1.108); force (-3500, -61, 1791)
H21: at (-1.819, 1.737, 0.406); force (139, 393, -1063)
H22: at (-3.136, 0.920, -3.097); force (-1427, -524, -3413)
H23: at (-1.967, -0.121, -2.229); force (2841, -3392, -109)
H24: at (-3.408, 0.680, -1.473); force (2279, -117, -1502)
H25: at (1.353, -1.816, 2.882); force (1728, -648, 1571)

## C#CC[C@H](O)/C=C\C(=O)CCl

Energy above the relaxed shape: 4721 meV

C1: at (0.307, 1.528, 3.476); force (-2704, 561, -3350)
C2: at (-0.331, 1.573, 2.500); force (-4535, 975, -4883)
C3: at (-1.344, 1.713, 1.315); force (1296, -2991, 3992)
C4: at (-0.761, 0.897, 0.170); force (-762, 15797, -3615)
O5: at (-1.686, 1.381, -0.897); force (2487, -2924, -2386)
C6: at (-0.605, -0.325, 0.367); force (2726, -16933, 2060)
C7: at (0.126, -1.377, -0.359); force (-3871, 2944, 3332)
C8: at (0.635, -0.994, -1.581); force (4254, 1551, -6014)
O9: at (0.571, 0.064, -2.320); force (-1780, -1459, 3116)
C10: at (1.649, -1.924, -2.300); force (76, -865, 2122)
Cl11: at (2.912, -2.479, -0.937); force (-1140, 429, -1790)
H12: at (0.876, 1.414, 4.185); force (5438, -960, 6942)
H13: at (-2.378, 1.362, 1.729); force (1859, 187, -1124)
H14: at (-1.449, 2.700, 1.051); force (-33, 2186, -656)
H15: at (0.264, 1.468, -0.310); force (-1929, -1619, 1933)
H16: at (-1.072, 0.983, -1.649); force (-2214, 1374, 912)
H17: at (-1.023, -0.795, 1.309); force (416, 816, -887)
H18: at (0.153, -2.417, 0.048); force (164, 1275, -613)
H19: at (2.127, -1.538, -3.196); force (347, 621, 684)
H20: at (1.120, -2.792, -2.637); force (-94, -963, 224)